**Deprotonation enthalpies, computed (gas phase, 298.15 K, from a machine-learned potential, ±3 kJ/mol)**

CSc1ccccc1O

| ion formed | atom | deprotonation enthalpy (kJ/mol) |
| --- | --- | --- |
| CSc1ccccc1[O-] | O | 1445.0 |

CNc1nc(NCNC(C)=O)c(N)nc1Nc1cnccn1

| ion formed | atom | deprotonation enthalpy (kJ/mol) |
| --- | --- | --- |
| CNc1nc(NCNC(C)=O)c(N)nc1[N-]c1cnccn1 | N | 1408.2 |
| C[N-]c1nc(NCNC(C)=O)c(N)nc1Nc1cnccn1 | N | 1420.1 |
| CNc1nc([N-]CNC(C)=O)c(N)nc1Nc1cnccn1 | N | 1422.5 |
| CNc1nc(NCNC(C)=O)c([NH-])nc1Nc1cnccn1 | N | 1436.2 |
| CNc1nc(NC[N-]C(C)=O)c(N)nc1Nc1cnccn1 | N | 1452.0 |
| [CH2-]C(=O)NCNc1nc(NC)c(Nc2cnccn2)nc1N | C | 1529.4 |